## Bond dissociation enthalpy by substituent, computed (isolated molecules, 298.15 K, ±2 kJ/mol)

substituent: molecule | product | bond dissociation enthalpy (kJ/mol)
carbamoyl: N#Cc1ccc(C(N)=O)s1 | N#Cc1c[c]c(C(N)=O)s1 + [H] | 482
tert-butyl: CC(C)(C)c1ccc(C#N)s1 | CC(C)(C)c1[c]cc(C#N)s1 + [H] | 483
isopropyl: CC(C)c1ccc(C#N)s1 | CC(C)c1[c]cc(C#N)s1 + [H] | 485
hydroxymethyl: N#Cc1ccc(CO)s1 | N#Cc1c[c]c(CO)s1 + [H] | 486
dimethylamino: CN(C)c1ccc(C#N)s1 | CN(C)c1[c]cc(C#N)s1 + [H] | 487
formyl: N#Cc1ccc(C=O)s1 | N#Cc1c[c]c(C=O)s1 + [H] | 489
trifluoromethyl: N#Cc1ccc(C(F)(F)F)s1 | N#Cc1c[c]c(C(F)(F)F)s1 + [H] | 493
methylsulfonyl: CS(=O)(=O)c1ccc(C#N)s1 | CS(=O)(=O)c1[c]cc(C#N)s1 + [H] | 494

methoxycarbonyl: COC(=O)c1cccc([N+](=O)[O-])c1 | COC(=O)c1cc[c]c([N+](=O)[O-])c1 + [H] | 484
isopropyl: CC(C)c1cccc([N+](=O)[O-])c1 | CC(C)c1cc[c]c([N+](=O)[O-])c1 + [H] | 484
carboxy: O=C(O)c1cccc([N+](=O)[O-])c1 | O=C(O)c1cc[c]c([N+](=O)[O-])c1 + [H] | 484
chloro: O=[N+]([O-])c1cccc(Cl)c1 | O=[N+]([O-])c1[c]ccc(Cl)c1 + [H] | 486
acetamido: CC(=O)Nc1cccc([N+](=O)[O-])c1 | CC(=O)Nc1cc[c]c([N+](=O)[O-])c1 + [H] | 486
methoxy: COc1cccc([N+](=O)[O-])c1 | COc1cc[c]c([N+](=O)[O-])c1 + [H] | 487
hydroxy: O=[N+]([O-])c1cccc(O)c1 | O=[N+]([O-])c1[c]ccc(O)c1 + [H] | 487
dimethylamino: CN(C)c1cccc([N+](=O)[O-])c1 | CN(C)c1cc[c]c([N+](=O)[O-])c1 + [H] | 488

aminomethyl: NCc1cocc1CN | NCc1[c]occ1CN + [H] | 499
methyl: Cc1cocc1CN | Cc1co[c]c1CN + [H] | 499
phenyl: NCc1cocc1-c1ccccc1 | NCc1[c]occ1-c1ccccc1 + [H] | 500
methoxy: COc1cocc1CN | COc1co[c]c1CN + [H] | 500
hydroxymethyl: NCc1cocc1CO | NCc1[c]occ1CO + [H] | 500
acetoxy: CC(=O)Oc1cocc1CN | CC(=O)Oc1co[c]c1CN + [H] | 501
bromo: NCc1cocc1Br | NCc1[c]occ1Br + [H] | 502
formyl: NCc1cocc1C=O | NCc1[c]occ1C=O + [H] | 504